Calculated positions (Å), a relaxed molecule. Atoms in the order of the SMILES, hydrogens last

## CC#C[C@@H]1O[C@@H]1[S@@](C)=O

Double bond: S7=O9
Triple bond: C2#C3

Angles: C1–C2–C3 179°, C2–C3–C4 179°, C3–C4–O5 117°, C3–C4–C6 122°, O5–C4–C6 58°, C4–O5–C6 62°, C4–C6–O5 60°, C4–C6–S7 120°, O5–C6–S7 116°, C6–S7–C8 94°, C6–S7–O9 105°, C8–S7–O9 107°

atom x y z
C1 -1.034 -0.956 -3.335
C2 -1.126 -0.306 -2.034
C3 -1.185 0.228 -0.954
C4 -1.281 0.854 0.337
O5 -0.220 1.760 0.713
C6 -0.344 0.546 1.422
S7 0.977 -0.653 1.163
C8 2.202 0.340 2.024
O9 0.642 -1.794 2.046
H10 -0.840 -0.223 -4.116
H11 -1.964 -1.470 -3.570
H12 -0.228 -1.686 -3.340
H13 -2.264 1.209 0.622
H14 -0.656 0.596 2.463
H15 2.312 1.290 1.505
H16 1.874 0.481 3.052
H17 3.136 -0.217 2.002